## Isomers of C11H21NO3S, calculated (gas phase, 298.15 K, from a machine-learned potential, ±0.03 eV)

isomer,relative enthalpy (eV)
CC[C@H]1C[C@H]2CCCO[C@@H]2[C@@H](S(N)(=O)=O)C1,0.000
CSCCO[C@H]1C[C@H](CO)C[C@H](C(N)=O)C1,0.108
O=S(=O)(N[C@H]1CCCCO1)C1CCCCC1,0.277
O=S(=O)(N[C@H]1CCCOC1)C1CCCCC1,0.482
NS(=O)(=O)CC[C@H]1CC[C@@H]2CCOCC[C@@H]21,0.654
COC(=O)[C@]1(OC)C[C@H](C)SC[C@H]1N(C)C,1.088